Enthalpies of isomers (computed, gas phase, 298.15 K)

C7H12F2O2 (±0.5 kcal/mol)

{"isomer": "C=CC[C@@](O)(CC(F)F)OC", "delta_h_relative_to_the_lowest_isomer_listed_kcal_per_mol": 3.2}
{"isomer": "C=C(C)[C@@](O)(CC(F)F)OC", "delta_h_relative_to_the_lowest_isomer_listed_kcal_per_mol": 0.0}

C12H7BrF3N (±0.7 kcal/mol)

{"isomer": "FC(F)(F)c1ccc(-c2ncccc2Br)cc1", "delta_h_relative_to_the_lowest_isomer_listed_kcal_per_mol": 0.3}
{"isomer": "FC(F)(F)c1ccc(-c2cccnc2Br)cc1", "delta_h_relative_to_the_lowest_isomer_listed_kcal_per_mol": 0.0}

C14H23N3O3 (±0.9 kcal/mol)

{"isomer": "C#C[C@@]12CNCCC[C@@H]1[C@@H](OCN1CCOC1)[C@@H]2NO", "delta_h_relative_to_the_lowest_isomer_listed_kcal_per_mol": 112.2}
{"isomer": "CCO[C@@H]1CC[C@H](C(C)C)N[C@@H]1CC(=O)c1nnco1", "delta_h_relative_to_the_lowest_isomer_listed_kcal_per_mol": 14.5}
{"isomer": "CC(C)[C@@]1(NC(=O)[C@@H]2CCCNC2)COCO[C@H]1C#N", "delta_h_relative_to_the_lowest_isomer_listed_kcal_per_mol": 1.7}
{"isomer": "COc1ncc(OC(=O)[C@@H]2C[C@H](C)CCCN[C@@H]2C)[nH]1", "delta_h_relative_to_the_lowest_isomer_listed_kcal_per_mol": 0.0}

C7H12N2O2 (±0.2 kcal/mol)

{"isomer": "CC(=O)C[C@@H]1N[C@H]1NC(C)=O", "delta_h_relative_to_the_lowest_isomer_listed_kcal_per_mol": 0.3}
{"isomer": "CC(=O)C[C@@H]1N[C@@H]1NC(C)=O", "delta_h_relative_to_the_lowest_isomer_listed_kcal_per_mol": 0.0}

C11H10N6OS2 (±0.9 kcal/mol)

{"isomer": "c1nsnc1CCOCSc1nncc2cnncc12", "delta_h_relative_to_the_lowest_isomer_listed_kcal_per_mol": 12.0}
{"isomer": "CN(c1cscn1)[C@@H]1CCc2nc3onnc3nc2S1", "delta_h_relative_to_the_lowest_isomer_listed_kcal_per_mol": 0.0}

C7H10O (±0.18 kcal/mol)

{"isomer": "C=C/C=C\\C=C/OC", "delta_h_relative_to_the_lowest_isomer_listed_kcal_per_mol": 2.7}
{"isomer": "C=C/C=C/C=C\\OC", "delta_h_relative_to_the_lowest_isomer_listed_kcal_per_mol": 1.3}
{"isomer": "C=C/C=C\\C=C\\OC", "delta_h_relative_to_the_lowest_isomer_listed_kcal_per_mol": 1.2}
{"isomer": "C=C/C=C/C=C/OC", "delta_h_relative_to_the_lowest_isomer_listed_kcal_per_mol": 0.0}